Computed conformers of NC(=O)[C@@]12CNC[C@@H]1[C@H](NS(=O)(=O)[C@@H]1C[C@H]3NCCC[C@H]3CS1)O2 (isolated molecules, atoms numbered as in the SMILES, hydrogens last, from a machine-learned potential, ±0.1 kcal/mol):

conformer,shape,energy above the lowest (kcal/mol)
1,H25-N1-C2-O3 3°; N1-C2-C4-C5 127°; C8-C9-N10-S11 130°; C9-N10-S11-O12 156°; N10-S11-C14-C15 62°; S11 on C14 equatorial; N17 on C16 axial; C20 on C21 equatorial; C15 on C16 equatorial; C22 on C21 axial,0.00
2,H25-N1-C2-O3 3°; N1-C2-C4-C5 127°; C8-C9-N10-S11 147°; C9-N10-S11-O12 144°; N10-S11-C14-C15 61°; S11 on C14 equatorial; N17 on C16 axial; C20 on C21 equatorial; C15 on C16 equatorial; C22 on C21 axial,0.13
3,H25-N1-C2-O3 2°; N1-C2-C4-C5 127°; C8-C9-N10-S11 -174°; C9-N10-S11-O12 -44°; N10-S11-C14-C15 175°,1.87
4,H25-N1-C2-O3 -1°; N1-C2-C4-C5 132°; C8-C9-N10-S11 150°; C9-N10-S11-O12 -34°; N10-S11-C14-C15 61°; hydrogen bond N10-H···N6 2.24 Å,2.70
5,H25-N1-C2-O3 178°; N1-C2-C4-C5 128°; C8-C9-N10-S11 -174°; C9-N10-S11-O12 -38°; N10-S11-C14-C15 174°,4.97